A distorted molecule, calculated positions (Å) and forces (eV/Å, ±0.009). Atoms in the order of the SMILES, hydrogens last

**NC/C=C/[C@@H]1C[C@@H]1c1ccc(C(F)(F)F)cc1**

Energy above the relaxed shape: 0.68 eV

atom  x (Å)  y (Å)  z (Å)  Fx (eV/Å)  Fy (eV/Å)  Fz (eV/Å)
N1    -1.51  -2.49  3.10   -0.65      0.12       0.49
C2    -0.15  -1.96  3.12   0.66       0.52       -0.29
C3    0.56   -2.29  1.83   -0.16      1.72       0.94
C4    1.08   -1.39  0.98   -1.19      0.56       2.40
C5    1.77   -1.72  -0.22  0.47       -0.81      -1.47
C6    2.83   -0.81  -0.71  0.54       1.17       -0.47
C7    1.53   -0.83  -1.46  0.35       -1.26      -0.10
C8    0.53   0.26   -1.40  2.87       0.35       -0.06
C9    0.97   1.56   -1.36  -1.11      1.43       -0.32
C10   0.02   2.61   -1.37  2.92       0.37       0.49
C11   -1.28  2.37   -1.35  -4.38      -3.37      -0.68
C12   -2.32  3.44   -1.29  -0.26      0.19       -0.07
F13   -3.54  3.09   -1.83  1.50       0.29       0.61
F14   -1.91  4.56   -1.88  -0.22      0.03       -0.29
F15   -2.53  3.76   -0.01  -0.52      0.03       0.20
C16   -1.78  0.98   -1.41  3.64       1.86       0.12
C17   -0.79  -0.02  -1.44  -3.69      -0.72      0.03
H18   -2.01  -1.99  2.38   -0.13      -0.12      -0.11
H19   -1.99  -2.23  3.98   0.33       -0.27      -0.51
H20   0.36   -2.36  4.01   -0.04      -0.06      -0.47
H21   -0.14  -0.87  3.23   0.08       0.12       0.10
H22   0.68   -3.30  1.65   0.14       -1.98      -0.53
H23   0.96   -0.32  1.29   0.19       -0.72      -0.59
H24   1.91   -2.80  -0.45  -0.19      0.78       0.28
H25   3.03   0.11   -0.14  -0.11      -0.58      -0.04
H26   3.72   -1.21  -1.19  -0.35      -0.01      0.11
H27   1.53   -1.39  -2.39  0.01       0.18       0.25
H28   2.01   1.83   -1.41  0.29       -0.24      0.16
H29   0.36   3.63   -1.30  0.20       0.12       -0.18
H30   -2.79  0.75   -1.43  -1.59      -0.21      -0.05
H31   -1.15  -1.06  -1.49  0.38       0.51       0.05